Conformers (calculated, gas phase, atoms numbered as in the SMILES, hydrogens last, ±0.4 kJ/mol)

CC(=O)OCCCO

conformer,shape,energy above the lowest (kJ/mol)
1,C1-C2-O4-C5 -178°; C2-O4-C5-C6 -95°; O4-C5-C6-C7 66°; C5-C6-C7-O8 59°; C6-C7-O8-H18 -79°; hydrogen bond O8-H···O3 1.99 Å,0.0
2,C1-C2-O4-C5 -178°; C2-O4-C5-C6 -98°; O4-C5-C6-C7 87°; C5-C6-C7-O8 -69°; C6-C7-O8-H18 79°; hydrogen bond O8-H···O3 1.96 Å,11.0
3,C1-C2-O4-C5 180°; C2-O4-C5-C6 -82°; O4-C5-C6-C7 -62°; C5-C6-C7-O8 -63°; C6-C7-O8-H18 175°,12.4
4,C1-C2-O4-C5 178°; C2-O4-C5-C6 -79°; O4-C5-C6-C7 -47°; C5-C6-C7-O8 -54°; C6-C7-O8-H18 79°,14.1
5,C1-C2-O4-C5 -180°; C2-O4-C5-C6 -180°; O4-C5-C6-C7 -66°; C5-C6-C7-O8 -61°; C6-C7-O8-H18 -68°,14.8

C[C@@H](Br)CO

conformer,shape,energy above the lowest (kJ/mol)
1,C1-C2-C4-O5 176°; C2-C4-O5-H12 60°,0.0
2,C1-C2-C4-O5 -57°; C2-C4-O5-H12 -63°,1.4
3,C1-C2-C4-O5 62°; C2-C4-O5-H12 78°,6.8
4,C1-C2-C4-O5 63°; C2-C4-O5-H12 178°,7.2
5,C1-C2-C4-O5 171°; C2-C4-O5-H12 167°,12.2

C[C@@H](C#N)CO

conformer,shape,energy above the lowest (kJ/mol)
1,C1-C2-C5-O6 177°; C2-C5-O6-H13 67°,0.0
2,C1-C2-C5-O6 -61°; C2-C5-O6-H13 -69°,0.5
3,C1-C2-C5-O6 62°; C2-C5-O6-H13 -179°,3.5
4,C1-C2-C5-O6 172°; C2-C5-O6-H13 167°,6.8
5,C1-C2-C5-O6 -57°; C2-C5-O6-H13 -167°,7.2